# Calculated tautomers (isolated molecules, 298.15 K, from a machine-learned potential, ±0.7 kcal/mol)

tautomer A                    tautomer B                      ΔH (A to B) (kcal/mol)  ΔG (A to B) (kcal/mol)
C=CCc1nccc(-c2ccc(C#N)cc2)n1  C=CC=C1N=CC=C(c2ccc(C#N)cc2)N1  18.4                    18.1
C=CCc1nccc(-c2ccc(C#N)cc2)n1  C=CC=C1N=C(c2ccc(C#N)cc2)C=CN1  16.3                    16.1
C=CCc1ncccn1                  C=CC=C1N=CC=CN1                 16.9                    16.9